Bond dissociation enthalpies of CCC(N)CCO (computed, isolated molecules, 298.15 K, from a machine-learned potential, ±0.019 eV):

bond: radicals formed; bond dissociation enthalpy (eV)
- C-C: [CH3] + [CH2]C(N)CCO; 3.900
- C-C: [CH2]C + N[CH]CCO; 3.634
- C-N: CC[CH]CCO + [NH2]; 3.850
- C-C: CC[CH]N + [CH2]CO; 3.729
- C-C: [CH2]C(N)CC + [CH2]O; 3.887
- C-O: [CH2]CC(N)CC + [OH]; 4.196
- C-H: [CH2]CC(N)CCO + [H]; 4.389
- C-H: C[CH]C(N)CCO + [H]; 4.295
- C-H: CC[C](N)CCO + [H]; 3.999
- N-H: CCC([NH])CCO + [H]; 4.396
- C-H: CCC(N)[CH]CO + [H]; 4.376
- C-H: CCC(N)C[CH]O + [H]; 4.041
- O-H: CCC(N)CC[O] + [H]; 4.659